Effects of one substituent (calculated, isolated molecules, 298.15 K, machine-learned potential, ±0.6 kcal/mol)

Bond dissociation enthalpy:

| substituent | molecule | product | bond dissociation enthalpy (kcal/mol) |
| --- | --- | --- | --- |
| acetyl | COC(Cc1ccc(C#N)cc1)(OC)C(C)=O | CO[C](OC)C(C)=O + [CH2]c1ccc(C#N)cc1 | 62.7 |
| 2-hydroxyethyl | COC(CCO)(Cc1ccc(C#N)cc1)OC | CO[C](CCO)OC + [CH2]c1ccc(C#N)cc1 | 73.3 |
| methylsulfonyl | COC(Cc1ccc(C#N)cc1)(OC)S(C)(=O)=O | CO[C](OC)S(C)(=O)=O + [CH2]c1ccc(C#N)cc1 | 73.4 |
| chloro | COC(Cl)(Cc1ccc(C#N)cc1)OC | CO[C](Cl)OC + [CH2]c1ccc(C#N)cc1 | 75.1 |
| H | COC(Cc1ccc(C#N)cc1)OC | CO[CH]OC + [CH2]c1ccc(C#N)cc1 | 76.5 |
| cyanomethyl | COC(CC#N)(Cc1ccc(C#N)cc1)OC | CO[C](CC#N)OC + [CH2]c1ccc(C#N)cc1 | 76.5 |

Deprotonation enthalpy:

| substituent | molecule | product | deprotonation enthalpy (kcal/mol) |
| --- | --- | --- | --- |
| nitro | O=C(CS)c1cccc([N+](=O)[O-])c1 | O=C([CH-]S)c1cccc([N+](=O)[O-])c1 | 339.0 |
| cyano | N#Cc1cccc(C(=O)CS)c1 | N#Cc1cccc(C(=O)[CH-]S)c1 | 339.8 |
| methylsulfonyl | CS(=O)(=O)c1cccc(C(=O)CS)c1 | CS(=O)(=O)c1cccc(C(=O)[CH-]S)c1 | 340.5 |
| formyl | O=Cc1cccc(C(=O)CS)c1 | O=Cc1cccc(C(=O)[CH-]S)c1 | 341.9 |
| trifluoromethyl | O=C(CS)c1cccc(C(F)(F)F)c1 | O=C([CH-]S)c1cccc(C(F)(F)F)c1 | 342.2 |
| carbamoyl | NC(=O)c1cccc(C(=O)CS)c1 | NC(=O)c1cccc(C(=O)[CH-]S)c1 | 342.8 |
| acetyl | CC(=O)c1cccc(C(=O)CS)c1 | CC(=O)c1cccc(C(=O)[CH-]S)c1 | 343.2 |
| bromo | O=C(CS)c1cccc(Br)c1 | O=C([CH-]S)c1cccc(Br)c1 | 344.0 |
| carboxy | O=C(O)c1cccc(C(=O)CS)c1 | O=C(O)c1cccc(C(=O)[CH-]S)c1 | 344.0 |
| chloro | O=C(CS)c1cccc(Cl)c1 | O=C([CH-]S)c1cccc(Cl)c1 | 344.3 |
| methoxycarbonyl | COC(=O)c1cccc(C(=O)CS)c1 | COC(=O)c1cccc(C(=O)[CH-]S)c1 | 345.0 |
| fluoro | O=C(CS)c1cccc(F)c1 | O=C([CH-]S)c1cccc(F)c1 | 345.2 |
| mercapto | O=C(CS)c1cccc(S)c1 | O=C([CH-]S)c1cccc(S)c1 | 345.6 |
| acetamido | CC(=O)Nc1cccc(C(=O)CS)c1 | CC(=O)Nc1cccc(C(=O)[CH-]S)c1 | 345.7 |
| ethynyl | C#Cc1cccc(C(=O)CS)c1 | C#Cc1cccc(C(=O)[CH-]S)c1 | 345.8 |
| hydroxymethyl | O=C(CS)c1cccc(CO)c1 | O=C([CH-]S)c1cccc(CO)c1 | 346.2 |
| methylthio | CSc1cccc(C(=O)CS)c1 | CSc1cccc(C(=O)[CH-]S)c1 | 346.7 |
| acetoxy | CC(=O)Oc1cccc(C(=O)CS)c1 | CC(=O)Oc1cccc(C(=O)[CH-]S)c1 | 346.7 |
| hydroxy | O=C(CS)c1cccc(O)c1 | O=C([CH-]S)c1cccc(O)c1 | 347.1 |
| phenyl | O=C(CS)c1cccc(-c2ccccc2)c1 | O=C([CH-]S)c1cccc(-c2ccccc2)c1 | 347.4 |
| vinyl | C=Cc1cccc(C(=O)CS)c1 | C=Cc1cccc(C(=O)[CH-]S)c1 | 347.7 |
| aminomethyl | NCc1cccc(C(=O)CS)c1 | NCc1cccc(C(=O)[CH-]S)c1 | 348.2 |
| benzyl | O=C(CS)c1cccc(Cc2ccccc2)c1 | O=C([CH-]S)c1cccc(Cc2ccccc2)c1 | 348.3 |
| methoxy | COc1cccc(C(=O)CS)c1 | COc1cccc(C(=O)[CH-]S)c1 | 348.3 |
| tert-butyl | CC(C)(C)c1cccc(C(=O)CS)c1 | CC(C)(C)c1cccc(C(=O)[CH-]S)c1 | 349.0 |
| H | O=C(CS)c1ccccc1 | O=C([CH-]S)c1ccccc1 | 349.1 |
| ethyl | CCc1cccc(C(=O)CS)c1 | CCc1cccc(C(=O)[CH-]S)c1 | 349.4 |
| isopropyl | CC(C)c1cccc(C(=O)CS)c1 | CC(C)c1cccc(C(=O)[CH-]S)c1 | 349.5 |
| methyl | Cc1cccc(C(=O)CS)c1 | Cc1cccc(C(=O)[CH-]S)c1 | 349.6 |
| cyclopropyl | O=C(CS)c1cccc(C2CC2)c1 | O=C([CH-]S)c1cccc(C2CC2)c1 | 349.7 |
| amino | Nc1cccc(C(=O)CS)c1 | Nc1cccc(C(=O)[CH-]S)c1 | 350.4 |
| dimethylamino | CN(C)c1cccc(C(=O)CS)c1 | CN(C)c1cccc(C(=O)[CH-]S)c1 | 351.0 |